Conformers (computed, gas phase, atoms numbered as in the SMILES, hydrogens last, machine-learned potential, ±0.4 kJ/mol)

**CC(=O)Nc1nnc(NOC(=O)O[C@@H](Cl)P(C)C)c(CO)c1C**

{"conformer": "1", "shape": "C1-C2-N4-C5 -166°; C2-N4-C5-N6 125°; N7-C8-N9-O10 -116°; C8-N9-O10-C11 99°; N9-O10-C11-O12 6°; hydrogen bond N9-H···O12 2.08 Å", "delta_e_kj_per_mol": 0.00}
{"conformer": "2", "shape": "C1-C2-N4-C5 166°; C2-N4-C5-N6 -122°; N7-C8-N9-O10 126°; C8-N9-O10-C11 -101°; N9-O10-C11-O12 -5°; hydrogen bond N9-H···O12 2.09 Å", "delta_e_kj_per_mol": 2.69}
{"conformer": "3", "shape": "C1-C2-N4-C5 167°; C2-N4-C5-N6 -123°; N7-C8-N9-O10 -19°; C8-N9-O10-C11 85°; N9-O10-C11-O12 9°; hydrogen bond N9-H···O21 2.09 Å", "delta_e_kj_per_mol": 2.71}
{"conformer": "4", "shape": "C1-C2-N4-C5 -168°; C2-N4-C5-N6 124°; N7-C8-N9-O10 110°; C8-N9-O10-C11 126°; N9-O10-C11-O12 8°", "delta_e_kj_per_mol": 15.21}
{"conformer": "5", "shape": "C1-C2-N4-C5 -4°; C2-N4-C5-N6 -14°; N7-C8-N9-O10 -3°; C8-N9-O10-C11 72°; N9-O10-C11-O12 17°", "delta_e_kj_per_mol": 15.58}

**CSC(=O)CC(=O)C(C)(C)C**

{"conformer": "1", "shape": "C1-S2-C3-O4 -2°; S2-C3-C5-C6 -78°; C3-C5-C6-O7 111°; C5-C6-C8-C9 89°", "delta_e_kj_per_mol": 0.00}
{"conformer": "2", "shape": "C1-S2-C3-O4 0°; S2-C3-C5-C6 -117°; C3-C5-C6-O7 64°; C5-C6-C8-C9 -61°", "delta_e_kj_per_mol": 0.56}
{"conformer": "3", "shape": "C1-S2-C3-O4 4°; S2-C3-C5-C6 84°; C3-C5-C6-O7 15°; C5-C6-C8-C9 -45°", "delta_e_kj_per_mol": 1.17}
{"conformer": "4", "shape": "C1-S2-C3-O4 2°; S2-C3-C5-C6 110°; C3-C5-C6-O7 -38°; C5-C6-C8-C9 172°", "delta_e_kj_per_mol": 1.17}
{"conformer": "5", "shape": "C1-S2-C3-O4 2°; S2-C3-C5-C6 -158°; C3-C5-C6-O7 -111°; C5-C6-C8-C9 1°", "delta_e_kj_per_mol": 1.82}

**CO[C@@H]1[C@@H](CO)C[C@@H]2CCO[C@@H](C)[C@@H]2[C@H]1NO**

{"conformer": "1", "shape": "C1-O2-C3-C4 -113°; C3-C4-C5-O6 59°; C4-C5-O6-H25 71°; C14-C15-N16-O17 73°; C15-N16-O17-H40 -128°", "delta_e_kj_per_mol": 0.00}
{"conformer": "2", "shape": "C1-O2-C3-C4 -86°; C3-C4-C5-O6 -55°; C4-C5-O6-H25 -178°; C14-C15-N16-O17 -78°; C15-N16-O17-H40 125°; O2 on C3 axial; C5 on C4 axial; C9 on C8 equatorial; C12 on C14 axial; N16 on C15 axial; C7 on C8 axial; C13 on C12 equatorial; C15 on C14 equatorial", "delta_e_kj_per_mol": 2.05}
{"conformer": "3", "shape": "C1-O2-C3-C4 -84°; C3-C4-C5-O6 64°; C4-C5-O6-H25 -87°; C14-C15-N16-O17 167°; C15-N16-O17-H40 127°; O2 on C3 axial; C5 on C4 axial; C9 on C8 equatorial; C12 on C14 axial; N16 on C15 axial; C7 on C8 axial; C13 on C12 equatorial; C15 on C14 equatorial; hydrogen bond O6-H···O17 2.01 Å; hydrogen bond N16-H···O6 2.14 Å", "delta_e_kj_per_mol": 2.50}
{"conformer": "4", "shape": "C1-O2-C3-C4 -115°; C3-C4-C5-O6 -175°; C4-C5-O6-H25 -68°; C14-C15-N16-O17 72°; C15-N16-O17-H40 -127°", "delta_e_kj_per_mol": 5.00}
{"conformer": "5", "shape": "C1-O2-C3-C4 -148°; C3-C4-C5-O6 -159°; C4-C5-O6-H25 -65°; C14-C15-N16-O17 179°; C15-N16-O17-H40 125°; O2 on C3 axial; C5 on C4 axial; C9 on C8 equatorial; C12 on C14 axial; N16 on C15 axial; C7 on C8 axial; C13 on C12 equatorial; C15 on C14 equatorial", "delta_e_kj_per_mol": 12.40}

**CO[C@@H]1[C@@H](CO)C[C@@H]2CCO[C@H](C)[C@H]2[C@H]1NO**

{"conformer": "1", "shape": "C1-O2-C3-C4 -149°; C3-C4-C5-O6 -76°; C4-C5-O6-H25 50°; C14-C15-N16-O17 55°; C15-N16-O17-H40 129°; hydrogen bond O6-H···O2 1.97 Å", "delta_e_kj_per_mol": 0.00}
{"conformer": "2", "shape": "C1-O2-C3-C4 -155°; C3-C4-C5-O6 -173°; C4-C5-O6-H25 174°; C14-C15-N16-O17 -179°; C15-N16-O17-H40 125°", "delta_e_kj_per_mol": 6.42}
{"conformer": "3", "shape": "C1-O2-C3-C4 -162°; C3-C4-C5-O6 61°; C4-C5-O6-H25 -173°; C14-C15-N16-O17 57°; C15-N16-O17-H40 126°", "delta_e_kj_per_mol": 11.26}
{"conformer": "4", "shape": "C1-O2-C3-C4 -153°; C3-C4-C5-O6 65°; C4-C5-O6-H25 68°; C14-C15-N16-O17 -163°; C15-N16-O17-H40 -126°", "delta_e_kj_per_mol": 22.79}
{"conformer": "5", "shape": "C1-O2-C3-C4 69°; C3-C4-C5-O6 174°; C4-C5-O6-H25 68°; C14-C15-N16-O17 56°; C15-N16-O17-H40 124°", "delta_e_kj_per_mol": 23.07}

**CO[C@@H]1[C@@H](CO)C[C@H]2CCO[C@@H](C)[C@@H]2[C@H]1NO**

{"conformer": "1", "shape": "C1-O2-C3-C4 -124°; C3-C4-C5-O6 -74°; C4-C5-O6-H25 37°; C14-C15-N16-O17 67°; C15-N16-O17-H40 -119°; O2 on C3 equatorial; C5 on C4 equatorial; C9 on C8 equatorial; C12 on C14 equatorial; N16 on C15 equatorial; C7 on C8 equatorial; C13 on C12 equatorial; C15 on C14 equatorial; hydrogen bond O6-H···O2 1.99 Å", "delta_e_kj_per_mol": 0.00}
{"conformer": "2", "shape": "C1-O2-C3-C4 -115°; C3-C4-C5-O6 61°; C4-C5-O6-H25 176°; C14-C15-N16-O17 68°; C15-N16-O17-H40 -119°; O2 on C3 equatorial; C5 on C4 equatorial; C9 on C8 equatorial; C12 on C14 equatorial; N16 on C15 equatorial; C7 on C8 equatorial; C13 on C12 equatorial; C15 on C14 equatorial", "delta_e_kj_per_mol": 3.36}
{"conformer": "3", "shape": "C1-O2-C3-C4 -114°; C3-C4-C5-O6 59°; C4-C5-O6-H25 70°; C14-C15-N16-O17 67°; C15-N16-O17-H40 -120°; O2 on C3 equatorial; C5 on C4 equatorial; C9 on C8 equatorial; C12 on C14 equatorial; N16 on C15 equatorial; C7 on C8 equatorial; C13 on C12 equatorial; C15 on C14 equatorial", "delta_e_kj_per_mol": 3.46}
{"conformer": "4", "shape": "C1-O2-C3-C4 55°; C3-C4-C5-O6 62°; C4-C5-O6-H25 71°; C14-C15-N16-O17 63°; C15-N16-O17-H40 -121°; O2 on C3 equatorial; C5 on C4 equatorial; C9 on C8 equatorial; C12 on C14 equatorial; N16 on C15 equatorial; C7 on C8 equatorial; C13 on C12 equatorial; C15 on C14 equatorial; hydrogen bond N16-H···O2 2.26 Å", "delta_e_kj_per_mol": 19.78}
{"conformer": "5", "shape": "C1-O2-C3-C4 -128°; C3-C4-C5-O6 59°; C4-C5-O6-H25 69°; C14-C15-N16-O17 48°; C15-N16-O17-H40 125°; O2 on C3 equatorial; C5 on C4 equatorial; C9 on C8 equatorial; C12 on C14 equatorial; N16 on C15 equatorial; C7 on C8 equatorial; C13 on C12 equatorial; C15 on C14 equatorial", "delta_e_kj_per_mol": 20.80}

**CC(C)(C)[C@@]12CNCS[C@@H]1C[C@@H]1CNCC[C@@H]12**

{"conformer": "1", "shape": "C1-C2-C5-C6 54°", "delta_e_kj_per_mol": 0.00}
{"conformer": "2", "shape": "C1-C2-C5-C6 67°", "delta_e_kj_per_mol": 8.23}
{"conformer": "3", "shape": "C1-C2-C5-C6 172°; C2 on C5 axial; C17 on C5 equatorial; C11 on C10 axial; C11 on C12 axial; C5 on C17 equatorial", "delta_e_kj_per_mol": 13.00}
{"conformer": "4", "shape": "C1-C2-C5-C6 -47°", "delta_e_kj_per_mol": 14.69}
{"conformer": "5", "shape": "C1-C2-C5-C6 70°", "delta_e_kj_per_mol": 15.09}